Molecules relaxed and distorted, calculated positions (Å). Atoms in the order of the SMILES, hydrogens last

CS[C@@H](c1ccccc1)c1ccc(C#N)cc1

0.289 eV higher:
atom  x (Å)   y (Å)   z (Å)
C1    -2.029  -2.008  -2.185
S2    -0.537  -1.003  -2.272
C3    -0.749  -0.039  -0.743
C4    -0.806  -0.873  0.520
C5    -1.625  -0.338  1.576
C6    -1.635  -1.115  2.781
C7    -0.917  -2.296  2.928
C8    -0.147  -2.766  1.870
C9    -0.093  -2.060  0.672
C10   0.364   0.985   -0.717
C11   1.674   0.615   -0.414
C12   2.691   1.557   -0.408
C13   2.401   2.891   -0.705
C14   3.447   3.871   -0.692
N15   4.292   4.663   -0.680
C16   1.094   3.272   -1.011
C17   0.087   2.317   -1.020
H18   -2.030  -2.646  -3.066
H19   -2.026  -2.629  -1.291
H20   -2.916  -1.379  -2.201
H21   -1.694  0.499   -0.835
H22   -2.140  0.509   1.475
H23   -2.242  -0.744  3.595
H24   -0.962  -2.850  3.855
H25   0.408   -3.689  1.973
H26   0.487   -2.441  -0.159
H27   1.901   -0.415  -0.176
H28   3.704   1.271   -0.172
H29   0.877   4.304   -1.240
H30   -0.925  2.610   -1.263

Relaxed:
atom  x (Å)   y (Å)   z (Å)
C1    -2.029  -2.008  -2.185
S2    -0.537  -1.003  -2.272
C3    -0.749  -0.039  -0.743
C4    -0.806  -0.873  0.520
C5    -1.580  -0.411  1.584
C6    -1.635  -1.115  2.781
C7    -0.917  -2.296  2.928
C8    -0.147  -2.766  1.870
C9    -0.093  -2.060  0.672
C10   0.364   0.985   -0.717
C11   1.674   0.615   -0.414
C12   2.691   1.557   -0.408
C13   2.401   2.891   -0.705
C14   3.447   3.871   -0.692
N15   4.292   4.663   -0.680
C16   1.094   3.272   -1.011
C17   0.087   2.317   -1.020
H18   -2.030  -2.646  -3.066
H19   -2.026  -2.629  -1.291
H20   -2.916  -1.379  -2.201
H21   -1.694  0.499   -0.835
H22   -2.140  0.509   1.475
H23   -2.242  -0.744  3.595
H24   -0.962  -2.850  3.855
H25   0.408   -3.689  1.973
H26   0.487   -2.441  -0.159
H27   1.901   -0.415  -0.176
H28   3.704   1.271   -0.172
H29   0.877   4.304   -1.240
H30   -0.925  2.610   -1.263

CO[P@@](C)(=O)OCCC(=O)O

0.207 eV higher:
atom  x (Å)   y (Å)   z (Å)
C1    1.781   -1.968  0.881
O2    1.030   -1.030  1.686
P3    0.387   0.242   1.095
C4    -0.254  1.130   2.435
O5    1.236   1.012   0.136
O6    -0.871  -0.373  0.297
C7    -1.719  0.303   -0.588
C8    -0.994  0.875   -1.820
C9    -0.189  -0.234  -2.499
O10   -0.666  -0.986  -3.308
O11   1.101   -0.305  -2.198
H12   2.526   -1.408  0.335
H13   2.172   -2.709  1.536
H14   1.077   -2.411  0.204
H15   0.562   1.528   3.013
H16   -0.869  1.958   2.095
H17   -0.863  0.465   3.067
H18   -2.245  1.095   -0.053
H19   -2.451  -0.440  -0.925
H20   -1.760  1.218   -2.552
H21   -0.341  1.713   -1.525
H22   1.278   0.316   -1.463

Relaxed:
atom  x (Å)   y (Å)   z (Å)
C1    1.755   -1.946  0.881
O2    1.035   -1.023  1.721
P3    0.372   0.234   1.062
C4    -0.259  1.123   2.465
O5    1.239   1.029   0.175
O6    -0.865  -0.412  0.310
C7    -1.712  0.309   -0.602
C8    -0.986  0.864   -1.819
C9    -0.187  -0.223  -2.518
O10   -0.683  -0.983  -3.304
O11   1.108   -0.295  -2.191
H12   2.539   -1.421  0.341
H13   2.186   -2.685  1.545
H14   1.074   -2.418  0.178
H15   0.576   1.522   3.035
H16   -0.870  1.953   2.115
H17   -0.855  0.464   3.091
H18   -2.216  1.113   -0.065
H19   -2.453  -0.421  -0.915
H20   -1.746  1.207   -2.519
H21   -0.350  1.699   -1.540
H22   1.297   0.309   -1.445

Cc1ccc(COCP(C)C)cc1

Relaxed:
atom  x (Å)   y (Å)   z (Å)
C1    2.850   -2.951  2.191
C2    1.671   -2.363  1.469
C3    1.826   -1.790  0.203
C4    0.740   -1.265  -0.482
C5    -0.536  -1.294  0.083
C6    -1.699  -0.700  -0.666
O7    -1.460  0.638   -1.074
C8    -1.399  1.532   0.023
P9    -0.864  3.219   -0.481
C10   -1.992  3.488   -1.904
C11   0.671   2.773   -1.383
C12   -0.693  -1.855  1.344
C13   0.398   -2.387  2.028
H14   2.647   -3.052  3.256
H15   3.090   -3.941  1.802
H16   3.734   -2.328  2.069
H17   2.811   -1.756  -0.246
H18   0.878   -0.814  -1.456
H19   -2.603  -0.752  -0.049
H20   -1.883  -1.251  -1.588
H21   -2.382  1.608   0.504
H22   -0.689  1.176   0.779
H23   -3.008  3.640   -1.540
H24   -1.686  4.391   -2.430
H25   -1.977  2.644   -2.592
H26   1.407   2.392   -0.677
H27   0.480   2.018   -2.146
H28   1.081   3.666   -1.852
H29   -1.673  -1.870  1.803
H30   0.256   -2.814  3.012

1.883 eV higher:
atom  x (Å)   y (Å)   z (Å)
C1    2.812   -2.964  2.163
C2    1.756   -2.336  1.508
C3    1.816   -1.793  0.266
C4    0.801   -1.229  -0.503
C5    -0.553  -1.352  0.118
C6    -1.767  -0.776  -0.630
O7    -1.430  0.578   -1.107
C8    -1.439  1.529   -0.044
P9    -0.889  3.233   -0.437
C10   -1.954  3.504   -1.846
C11   0.637   2.781   -1.380
C12   -0.729  -1.870  1.310
C13   0.395   -2.392  1.994
H14   2.696   -3.064  3.219
H15   3.079   -3.953  1.749
H16   3.751   -2.317  2.043
H17   2.801   -1.783  -0.253
H18   0.855   -0.823  -1.517
H19   -2.649  -0.793  -0.139
H20   -1.971  -1.179  -1.599
H21   -2.363  1.605   0.536
H22   -0.668  1.227   0.796
H23   -2.977  3.641   -1.501
H24   -1.647  4.452   -2.406
H25   -1.937  2.592   -2.631
H26   1.410   2.408   -0.700
H27   0.531   1.958   -2.122
H28   1.123   3.655   -1.773
H29   -1.735  -1.873  1.826
H30   0.184   -2.767  2.990

CS[C@@H](CCC(C)=O)C(=O)O

Relaxed:
atom  x (Å)   y (Å)   z (Å)
C1    0.438   -2.660  0.192
S2    0.247   -1.331  1.394
C3    -0.994  -0.286  0.567
C4    -0.625  0.148   -0.848
C5    0.750   0.780   -0.957
C6    0.905   2.057   -0.160
C7    2.309   2.578   -0.007
O8    -0.047  2.628   0.327
C9    -2.295  -1.045  0.578
O10   -2.649  -1.816  -0.278
O11   -3.025  -0.791  1.678
H12   -0.520  -3.121  -0.033
H13   1.092   -3.394  0.659
H14   0.903   -2.306  -0.726
H15   -1.081  0.577   1.224
H16   -0.695  -0.713  -1.511
H17   -1.381  0.863   -1.176
H18   0.964   1.029   -2.001
H19   1.532   0.086   -0.643
H20   2.811   2.618   -0.973
H21   2.874   1.888   0.622
H22   2.294   3.562   0.451
H23   -3.808  -1.353  1.620

0.578 eV higher:
atom  x (Å)   y (Å)   z (Å)
C1    0.446   -2.687  0.185
S2    0.272   -1.348  1.414
C3    -0.991  -0.282  0.569
C4    -0.647  0.138   -0.785
C5    0.763   0.755   -0.934
C6    0.922   2.041   -0.147
C7    2.301   2.606   0.016
O8    -0.042  2.622   0.325
C9    -2.332  -1.032  0.590
O10   -2.647  -1.826  -0.283
O11   -2.997  -0.806  1.643
H12   -0.530  -3.136  -0.003
H13   1.068   -3.386  0.630
H14   0.917   -2.292  -0.739
H15   -1.130  0.545   1.219
H16   -0.697  -0.723  -1.520
H17   -1.392  0.852   -1.149
H18   0.980   1.012   -2.022
H19   1.517   0.080   -0.688
H20   2.809   2.621   -0.976
H21   2.872   1.884   0.595
H22   2.309   3.521   0.460
H23   -3.836  -1.311  1.629

NC(=O)N(Oc1ccccc1)C(=O)O

0.206 eV higher:
atom  x (Å)   y (Å)   z (Å)
N1    0.831   -2.166  1.643
C2    0.199   -2.513  0.509
O3    0.362   -3.586  -0.064
N4    -0.645  -1.544  -0.016
O5    -0.867  -0.435  0.772
C6    -0.261  0.726   0.287
C7    0.665   0.741   -0.740
C8    1.227   1.963   -1.105
C9    0.867   3.134   -0.454
C10   -0.071  3.091   0.575
C11   -0.643  1.884   0.950
C12   -1.565  -1.709  -1.097
O13   -2.340  -0.844  -1.366
O14   -1.374  -2.896  -1.702
H15   1.391   -2.874  2.078
H16   0.562   -1.343  2.147
H17   0.943   -0.166  -1.253
H18   1.949   1.988   -1.908
H19   1.309   4.075   -0.746
H20   -0.364  3.998   1.081
H21   -1.384  1.826   1.733
H22   -0.735  -3.392  -1.288

Relaxed:
atom  x (Å)   y (Å)   z (Å)
N1    0.831   -2.166  1.643
C2    0.199   -2.513  0.509
O3    0.362   -3.586  -0.064
N4    -0.645  -1.544  -0.016
O5    -0.867  -0.435  0.772
C6    -0.261  0.726   0.287
C7    0.665   0.741   -0.740
C8    1.227   1.963   -1.105
C9    0.867   3.134   -0.454
C10   -0.071  3.091   0.575
C11   -0.643  1.884   0.950
C12   -1.565  -1.709  -1.097
O13   -2.340  -0.844  -1.366
O14   -1.430  -2.854  -1.738
H15   1.391   -2.874  2.078
H16   0.562   -1.343  2.147
H17   0.943   -0.166  -1.253
H18   1.949   1.988   -1.908
H19   1.309   4.075   -0.746
H20   -0.364  3.998   1.081
H21   -1.384  1.826   1.733
H22   -0.735  -3.392  -1.288

CN(C)[C@@H]1NC(=O)[C@@H]1c1cccs1

1.371 eV higher:
atom  x (Å)   y (Å)   z (Å)
C1    0.033   1.895   0.836
N2    0.191   1.382   -0.524
C3    0.516   2.512   -1.507
C4    1.162   0.438   -0.600
N5    1.483   -0.217  -1.935
C6    1.210   -1.425  -1.540
O7    1.103   -2.495  -2.073
C8    0.863   -1.052  -0.084
C9    -0.433  -1.322  0.497
C10   -0.620  -2.103  1.680
C11   -2.103  -2.236  1.966
C12   -2.796  -1.703  0.971
S13   -1.920  -0.861  -0.185
H14   -0.209  1.082   1.520
H15   -0.822  2.506   0.879
H16   0.940   2.482   1.185
H17   0.502   2.113   -2.502
H18   -0.360  3.189   -1.420
H19   1.388   3.110   -1.286
H20   2.242   0.725   -0.167
H21   1.946   0.159   -2.759
H22   1.633   -1.443  0.635
H23   0.188   -2.455  2.274
H24   -2.522  -2.871  2.756
H25   -3.953  -1.538  0.992

Relaxed:
atom  x (Å)   y (Å)   z (Å)
C1    0.065   1.897   0.832
N2    0.208   1.394   -0.525
C3    0.470   2.486   -1.446
C4    1.263   0.415   -0.567
N5    1.470   -0.178  -1.880
C6    1.168   -1.462  -1.507
O7    1.174   -2.505  -2.097
C8    0.888   -1.015  -0.053
C9    -0.442  -1.310  0.537
C10   -0.668  -2.066  1.658
C11   -2.048  -2.252  1.938
C12   -2.844  -1.641  1.014
S13   -1.930  -0.825  -0.182
H14   -0.135  1.073   1.514
H15   -0.778  2.585   0.870
H16   0.966   2.427   1.174
H17   0.505   2.110   -2.465
H18   -0.341  3.208   -1.380
H19   1.415   3.007   -1.224
H20   2.195   0.805   -0.126
H21   1.950   0.162   -2.697
H22   1.660   -1.418  0.602
H23   0.135   -2.484  2.248
H24   -2.426  -2.809  2.781
H25   -3.920  -1.606  0.985